# Bond dissociation enthalpy by substituent, computed (gas phase, 298.15 K, ±2 kJ/mol)

substituent: molecule, product, bond dissociation enthalpy (kJ/mol)
- acetoxy: CC(=O)OCNC(=O)C(N)O, CC(=O)OCNC(=O)[CH]O + [NH2], 330.8
- acetyl: CC(=O)CNC(=O)C(N)O, CC(=O)CNC(=O)[CH]O + [NH2], 331.7
- methylsulfonyl: CS(=O)(=O)CNC(=O)C(N)O, CS(=O)(=O)CNC(=O)[CH]O + [NH2], 332.5
- aminomethyl: NCCNC(=O)C(N)O, NCCNC(=O)[CH]O + [NH2], 332.6
- hydroxy: NC(O)C(=O)NCO, [NH2] + O=C([CH]O)NCO, 332.8
- bromo: NC(O)C(=O)NCBr, [NH2] + O=C([CH]O)NCBr, 332.9
- fluoro: NC(O)C(=O)NCF, [NH2] + O=C([CH]O)NCF, 333.0
- vinyl: C=CCNC(=O)C(N)O, C=CCNC(=O)[CH]O + [NH2], 335.7
- phenyl: NC(O)C(=O)NCc1ccccc1, [NH2] + O=C([CH]O)NCc1ccccc1, 335.8
- cyclopropyl: NC(O)C(=O)NCC1CC1, [NH2] + O=C([CH]O)NCC1CC1, 335.9
- ethyl: CCCNC(=O)C(N)O, CCCNC(=O)[CH]O + [NH2], 335.9
- methyl: CCNC(=O)C(N)O, CCNC(=O)[CH]O + [NH2], 335.9